# Calculated geometry (gas phase, Å, at the energy minimum)

36
C10H21N3O2
H 0.2313 3.4988 1.9118
H 2.1016 -1.9911 2.6481
N -1.4711 0.2554 0.8121
H 1.9688 0.2281 -0.3337
C 2.2704 -1.7363 0.5037
H -0.6018 0.3596 -5.0006
H 1.9194 -2.7557 0.3154
N -0.6532 3.6443 1.4412
H -0.3067 -1.4003 -3.2347
H -0.6742 1.5941 -3.7454
H -0.2435 0.8849 -1.4181
O -1.4526 1.9584 2.8441
H -1.8456 1.0795 2.7633
H 3.3594 -1.7730 0.4690
C -0.8727 0.5439 -3.9620
C 0.3449 -0.9703 1.9592
H 0.9924 -0.2160 -3.2221
N -0.4452 -0.0832 -1.6468
H 0.0556 -0.3188 2.7724
C 0.2058 -0.9528 -0.6739
H 2.1783 -1.0433 -1.5409
C 1.7245 -0.8111 -0.5769
C -0.0794 -0.3516 -3.0301
H -2.4398 2.6462 1.1840
H -0.0038 -1.9764 -1.0043
C -1.4210 2.4563 1.5357
O -0.7953 1.5311 0.6669
H 2.3591 -0.3394 2.1141
H -2.0168 0.2002 -0.0471
H -1.6116 -2.0105 2.1337
C -0.4542 -0.7578 0.7057
C 1.8235 -1.2634 1.8831
H -1.9403 0.3701 -3.8408
H -1.1353 4.3979 1.9094
C -0.6995 -1.9761 1.5575
H -0.3715 -2.9216 1.1470
SMILES: CCN[C@H]1CCC[C@@H]2C[C@@]21NO[C@H](N)O

34
C13H13Cl2N5O
C 3.2270 3.5601 1.5339
O 1.1595 2.9089 -0.8368
H 3.6079 2.7181 -0.2737
Cl -4.8437 -3.4649 -0.3200
H 2.7599 2.4611 3.3490
C -3.3783 -3.2334 -1.2109
C 1.1584 1.9618 -0.1045
H -0.1983 -2.1643 -0.8258
H 2.2234 3.9803 1.3937
C -3.3661 -3.5301 -2.5663
C -1.2809 -0.3527 0.7329
C -1.0874 -2.5326 -1.3186
H 3.9349 4.3290 1.2274
N 3.4595 2.3972 0.6738
N -1.1592 1.4539 -0.5863
H 2.6696 0.5148 0.2166
N -1.7796 -1.4144 1.4787
C -2.2766 -2.4288 0.8818
N -0.0548 0.1108 0.8761
H -2.1888 -3.5565 -4.3515
H -4.2613 -3.9090 -3.0361
Cl -3.5790 0.3827 -0.6840
C 3.4529 3.2248 2.9973
C -1.0599 -2.8341 -2.6724
H 2.0668 1.2128 1.6895
C -2.2017 -3.3268 -3.2959
H 3.3034 4.1095 3.6149
H 4.4658 2.8569 3.1482
C 2.3663 1.4592 0.6737
C -2.2514 -2.7196 -0.5667
H -2.7511 -3.1704 1.5170
H -0.1516 -2.6874 -3.2379
N -0.0203 1.1814 0.0597
C -1.9655 0.5017 -0.1767
SMILES: CCNCC(=O)n1nc(Cl)c(/N=C\c2ccccc2Cl)n1

52
C16H30N4O2
H 3.5175 1.8647 0.3744
H 0.3376 -3.7609 -2.4881
H 0.6582 -1.5595 -0.7484
H 4.3210 0.8180 2.4207
C -1.0396 1.4160 -2.2792
H 1.1610 2.1961 -0.1121
N 2.9650 -1.9019 1.7277
C 3.3295 0.5458 2.0566
N -0.5694 -3.1052 0.0734
H -0.7791 1.8384 3.1341
H -2.2611 -2.8986 -1.1115
C -0.0272 -1.7509 0.0924
C 2.7854 1.6588 1.1564
H -0.8430 0.8849 -4.3502
H 0.5574 -1.6668 1.0060
H 0.9352 2.2360 3.1330
H -0.1510 3.0504 2.0146
H -2.9484 -0.2646 1.2579
H -0.4186 -2.1743 -2.6365
C -0.9788 0.6514 0.7018
H 0.1958 -3.7576 0.1904
H -1.7289 -0.7113 -0.8173
H 0.5848 0.0924 2.0134
H -2.0658 -0.0435 -3.4729
C -1.1229 -0.7201 0.0792
H -2.3927 1.6300 -3.9313
C -2.8393 2.4120 0.6912
C -1.8778 -0.3876 1.3293
N 3.9234 -2.1824 -0.2109
H -1.5941 -4.5091 -1.0295
H 2.7079 2.5653 1.7568
O -2.0898 1.5030 -1.3363
H 2.6949 0.3793 2.9245
C -1.6205 0.9435 -3.5896
H -0.5705 2.4013 -2.3909
C 0.0644 2.0936 2.4931
O 4.0445 -0.8137 0.1706
H -3.1580 3.3330 0.2064
C 3.4346 -0.7531 1.3470
C 1.4442 1.3364 0.4996
H -0.2687 0.7221 -1.9265
H -1.2326 -3.5943 -3.2796
C -0.6155 -3.2314 -2.4574
C 0.3010 0.9921 1.4609
H -0.8827 2.6243 -0.1320
H 1.5754 0.5028 -0.1960
C -1.3239 -3.4573 -1.1248
H -1.5329 -0.8483 2.2461
C -1.6383 1.8348 -0.0320
N 3.3046 -2.7605 0.7038
H -2.6042 2.6192 1.7332
H -3.6680 1.7073 0.6585
SMILES: CCNC[C@H]1C[C@]1([C@H](C)CCCc1nnno1)[C@H](C)OCC